## Enthalpies of isomers of C13H14O3, calculated (gas phase, 298.15 K, from a machine-learned potential, ±0.3 kcal/mol)

| isomer | enthalpy above the lowest of these (kcal/mol) |
| --- | --- |
| C=C(C)[C@H](O)/C=C/C(=O)Oc1ccccc1 | 0.0 |
| C=C(C)[C@H](O)/C=C\C(=O)Oc1ccccc1 | 1.3 |